Proton affinities of COC(=O)CCCCCS(C)(=O)=O, computed (isolated molecules, 298.15 K, ±2 kJ/mol)

| ion formed | atom | proton affinity (kJ/mol) |
| --- | --- | --- |
| COC(=[OH+])CCCCCS(C)(=O)=O | O | 908.5 |
| C[OH+]C(=O)CCCCCS(C)(=O)=O | O | 841.6 |
| COC(=O)CCCCCS(C)(=O)=[OH+] | O | 838.3 |